Computed geometry (isolated molecules, Å, at the energy minimum)

21
C6H12N2O
H -1.9887 -0.6170 -1.2626
H 0.1492 -0.4647 2.5781
H -1.4547 -0.6339 3.2447
H 1.7517 0.1061 -1.5168
C -0.3143 -0.6933 0.1162
C -1.3572 -0.7425 1.2235
N -0.8207 -0.7237 2.4719
C -0.9027 -0.6371 -1.3032
H -0.1726 0.5249 -3.0253
H 0.3155 -1.5795 0.2366
O -2.5551 -0.8046 1.0174
C 1.0036 0.8383 -1.1964
N 1.6664 0.3134 1.2244
C 0.6047 0.5416 0.2474
C -0.3050 0.6246 -1.9499
H 2.3126 -0.3816 0.8683
H 2.2016 1.1598 1.3693
H -0.9625 1.4788 -1.7788
H -0.6091 -1.5240 -1.8630
H 1.4296 1.8343 -1.3189
H 0.0075 1.3801 0.6175
SMILES: NC(=O)[C@H]1CCC[C@@H]1N

22
C6H10N2O4
C 0.1466 -1.8680 0.1240
H -1.9672 -2.0134 -0.3691
H 1.0850 0.0952 -1.5900
C -1.0295 -1.8005 -0.8731
H 1.0036 -2.3626 -0.3337
C -0.3496 0.1848 1.5129
H -0.2923 1.6052 2.9723
H 1.2202 1.3676 2.1588
H -0.9026 -2.5305 -1.6700
C 0.2486 0.2665 -0.9138
O -0.0036 1.6876 -0.8521
H -1.8786 0.1952 -0.9938
O -1.5136 -0.1363 1.6630
O 2.1572 1.8917 -0.3274
H -0.1079 -2.4128 1.0297
C 0.5309 -0.4181 0.4328
H -1.1151 -0.3058 -2.5027
N 1.1101 2.4638 -0.5333
H 1.5780 -0.3189 0.7086
O 0.8726 3.6364 -0.4982
N 0.2528 1.1332 2.2742
C -1.0455 -0.3605 -1.4192
SMILES: NC(=O)[C@H]1CCC[C@H]1O[N+](=O)[O-]